Bond strengths (calculated, isolated molecules, 298.15 K, some bonds left out, from a machine-learned potential, ±2 kJ/mol)

**CCN(C)C(=O)CC#N**

bond	radicals formed	bond dissociation enthalpy (kJ/mol)
C-C	CCN(C)[C]=O + [CH2]C#N	321.5
C-C	methyl radical ([CH3]) + [CH2]N(C)C(=O)CC#N	348.2
C-N	CC[N]C(=O)CC#N + methyl radical ([CH3])	375.6
C-N	ethyl radical ([CH2]C) + C[N]C(=O)CC#N	378.7
C-H	CCN(C)C(=O)[CH]C#N + hydrogen atom ([H])	385.0
C-H	[CH2]N(CC)C(=O)CC#N + hydrogen atom ([H])	389.1
C-N	CC[N]C + N#CC[C]=O	390.8
C-H	C[CH]N(C)C(=O)CC#N + hydrogen atom ([H])	391.5
C-H	[CH2]CN(C)C(=O)CC#N + hydrogen atom ([H])	428.5
C-C	[CH2]C(=O)N(C)CC + [C]#N	484.6

**CCN(C)C(=O)CC(=O)OC**

bond	radicals formed	bond dissociation enthalpy (kJ/mol)
C-C	CCN(C)[C]=O + [CH2]C(=O)OC	336.7
C-C	methyl radical ([CH3]) + [CH2]N(C)C(=O)CC(=O)OC	347.7
C-O	CCN(C)C(=O)CC([O])=O + methyl radical ([CH3])	369.1
C-N	CC[N]C(=O)CC(=O)OC + methyl radical ([CH3])	372.5
C-C	[CH2]C(=O)N(C)CC + CO[C]=O	374.4
C-N	ethyl radical ([CH2]C) + C[N]C(=O)CC(=O)OC	378.4
C-N	CC[N]C + COC(=O)C[C]=O	384.2
C-H	[CH2]N(CC)C(=O)CC(=O)OC + hydrogen atom ([H])	387.3
C-H	C[CH]N(C)C(=O)CC(=O)OC + hydrogen atom ([H])	390.5
C-H	CCN(C)C(=O)[CH]C(=O)OC + hydrogen atom ([H])	396.7
C-H	[CH2]OC(=O)CC(=O)N(C)CC + hydrogen atom ([H])	417.3
C-O	CCN(C)C(=O)C[C]=O + methoxy radical (C[O])	419.3
C-H	[CH2]CN(C)C(=O)CC(=O)OC + hydrogen atom ([H])	427.4

**CCN(C)C(=O)CC(C)C**

bond	radicals formed	bond dissociation enthalpy (kJ/mol)
C-C	methyl radical ([CH3]) + [CH2]N(C)C(=O)CC(C)C	340.6
C-C	[CH2]C(=O)N(C)CC + isopropyl radical (C[CH]C)	355.4
C-C	CCN(C)[C]=O + [CH2]C(C)C	357.6
C-N	CC[N]C(=O)CC(C)C + methyl radical ([CH3])	370.0
C-C	C[CH]CC(=O)N(C)CC + methyl radical ([CH3])	371.0
C-N	ethyl radical ([CH2]C) + C[N]C(=O)CC(C)C	372.6
C-N	CC[N]C + CC(C)C[C]=O	375.9
C-H	[CH2]N(CC)C(=O)CC(C)C + hydrogen atom ([H])	381.9
C-H	C[CH]N(C)C(=O)CC(C)C + hydrogen atom ([H])	387.1
C-H	CCN(C)C(=O)[CH]C(C)C + hydrogen atom ([H])	396.4
C-H	CCN(C)C(=O)C[C](C)C + hydrogen atom ([H])	404.9
C-H	[CH2]C(C)CC(=O)N(C)CC + hydrogen atom ([H])	426.0
C-H	[CH2]CN(C)C(=O)CC(C)C + hydrogen atom ([H])	427.3

**CCN(C)C(=O)CC(F)(F)F**

bond	radicals formed	bond dissociation enthalpy (kJ/mol)
C-C	methyl radical ([CH3]) + [CH2]N(C)C(=O)CC(F)(F)F	346.7
C-C	CCN(C)[C]=O + [CH2]C(F)(F)F	355.9
C-N	ethyl radical ([CH2]C) + C[N]C(=O)CC(F)(F)F	374.1
C-N	CC[N]C(=O)CC(F)(F)F + methyl radical ([CH3])	374.4
C-N	CC[N]C + O=[C]CC(F)(F)F	381.6
C-H	[CH2]N(CC)C(=O)CC(F)(F)F + hydrogen atom ([H])	387.1
C-H	C[CH]N(C)C(=O)CC(F)(F)F + hydrogen atom ([H])	390.6
C-C	[CH2]C(=O)N(C)CC + F[C](F)F	396.8
C-H	CCN(C)C(=O)[CH]C(F)(F)F + hydrogen atom ([H])	420.9
C-H	[CH2]CN(C)C(=O)CC(F)(F)F + hydrogen atom ([H])	428.4
C-F	CCN(C)C(=O)C[C](F)F + fluorine atom ([F])	531.0

**CCN(C)C(=O)CC(N)=O**

bond	radicals formed	bond dissociation enthalpy (kJ/mol)
C-C	methyl radical ([CH3]) + [CH2]N(C)C(=O)CC(N)=O	346.5
C-C	CCN(C)[C]=O + [CH2]C(N)=O	353.0
C-C	[CH2]C(=O)N(C)CC + N[C]=O	362.2
C-N	CC[N]C(=O)CC(N)=O + methyl radical ([CH3])	379.1
C-N	ethyl radical ([CH2]C) + C[N]C(=O)CC(N)=O	380.7
C-H	[CH2]N(CC)C(=O)CC(N)=O + hydrogen atom ([H])	387.8
C-H	CCN(C)C(=O)[CH]C(N)=O + hydrogen atom ([H])	390.1
C-N	CC[N]C + NC(=O)C[C]=O	390.5
C-H	C[CH]N(C)C(=O)CC(N)=O + hydrogen atom ([H])	391.7
C-N	CCN(C)C(=O)C[C]=O + amino radical ([NH2])	426.8
C-H	[CH2]CN(C)C(=O)CC(N)=O + hydrogen atom ([H])	429.5
N-H	CCN(C)C(=O)CC([NH])=O + hydrogen atom ([H])	479.5

**CCN(C)C(=O)CC1CC1**

bond	radicals formed	bond dissociation enthalpy (kJ/mol)
C-C	CCN(C)[C]=O + [CH2]C1CC1	341.9
C-C	methyl radical ([CH3]) + [CH2]N(C)C(=O)CC1CC1	347.0
C-N	CC[N]C(=O)CC1CC1 + methyl radical ([CH3])	368.9
C-N	ethyl radical ([CH2]C) + C[N]C(=O)CC1CC1	371.0
C-N	CC[N]C + O=[C]CC1CC1	374.7
C-H	CCN(C)C(=O)[CH]C1CC1 + hydrogen atom ([H])	379.7
C-H	[CH2]N(CC)C(=O)CC1CC1 + hydrogen atom ([H])	381.8
C-H	C[CH]N(C)C(=O)CC1CC1 + hydrogen atom ([H])	386.5
C-C	[CH2]C(=O)N(C)CC + [CH]1CC1	396.4
C-H	[CH2]CN(C)C(=O)CC1CC1 + hydrogen atom ([H])	427.5
C-H	CCN(C)C(=O)C[C]1CC1 + hydrogen atom ([H])	441.6
C-H	CCN(C)C(=O)CC1[CH]C1 + hydrogen atom ([H])	454.5

**CCN(C)C(=O)CC=O**

bond	radicals formed	bond dissociation enthalpy (kJ/mol)
C-C	CCN(C)[C]=O + [CH2]C=O	324.8
C-C	[CH2]C(=O)N(C)CC + formyl radical ([CH]=O)	333.7
C-C	methyl radical ([CH3]) + [CH2]N(C)C(=O)CC=O	345.6
C-H	CCN(C)C(=O)C[C]=O + hydrogen atom ([H])	374.9
C-N	CC[N]C(=O)CC=O + methyl radical ([CH3])	376.6
C-N	ethyl radical ([CH2]C) + C[N]C(=O)CC=O	378.9
C-H	CCN(C)C(=O)[CH]C=O + hydrogen atom ([H])	381.6
C-N	CC[N]C + O=[C]CC=O	384.6
C-H	[CH2]N(CC)C(=O)CC=O + hydrogen atom ([H])	386.4
C-H	C[CH]N(C)C(=O)CC=O + hydrogen atom ([H])	393.6
C-H	[CH2]CN(C)C(=O)CC=O + hydrogen atom ([H])	427.2

**CCN(C)C(=O)CCCO**

bond	radicals formed	bond dissociation enthalpy (kJ/mol)
C-C	methyl radical ([CH3]) + [CH2]N(C)C(=O)CCCO	344.4
C-C	CCN(C)[C]=O + [CH2]CCO	367.2
C-N	CC[N]C(=O)CCCO + methyl radical ([CH3])	369.6
C-C	[CH2]CC(=O)N(C)CC + [CH2]O	372.1
C-C	[CH2]C(=O)N(C)CC + [CH2]CO	372.2
C-H	[CH2]N(CC)C(=O)CCCO + hydrogen atom ([H])	383.4
C-N	CC[N]C + O=[C]CCCO	383.8
C-H	CCN(C)C(=O)CC[CH]O + hydrogen atom ([H])	384.7
C-H	C[CH]N(C)C(=O)CCCO + hydrogen atom ([H])	389.6
C-H	CCN(C)C(=O)[CH]CCO + hydrogen atom ([H])	391.9
C-O	[CH2]CCC(=O)N(C)CC + hydroxyl radical ([OH])	403.7
C-H	CCN(C)C(=O)C[CH]CO + hydrogen atom ([H])	413.6
C-H	[CH2]CN(C)C(=O)CCCO + hydrogen atom ([H])	427.5
O-H	CCN(C)C(=O)CCC[O] + hydrogen atom ([H])	440.1